## Electron affinities of radicals (computed, gas phase, 298.15 K, ±0.5 kcal/mol)

| radical | anion | electron affinity (kcal/mol) |
| --- | --- | --- |
| [O]Cc1ccc2ccc(-c3ccccc3)nc2c1 | [O-]Cc1ccc2ccc(-c3ccccc3)nc2c1 | 54.4 |
| [C]#CCNC(=O)CCN | [C-]#CCNC(=O)CCN | 77.3 |
| C#CC[N]C(=O)CCN | C#CC[N-]C(=O)CCN | 71.3 |
| C#CCNC(=O)[CH]CN | C#CCNC(=O)[CH-]CN | 41.1 |